**Electron affinities of radicals, computed (gas phase, 298.15 K, ±2 kJ/mol)**

radical: anion | electron affinity (kJ/mol)
[C]#CN(C(=O)c1cc(C=O)ns1)c1cc2nnccc2cn1: [C-]#CN(C(=O)c1cc(C=O)ns1)c1cc2nnccc2cn1 | 362
[NH]C(=O)C1CCN(c2ccccc2)C1: [NH-]C(=O)C1CCN(c2ccccc2)C1 | 310
NC(=O)[C]1CCN(c2ccccc2)C1: NC(=O)[C-]1CCN(c2ccccc2)C1 | 163
COC(=O)[CH]C(N)CS: COC(=O)[CH-]C(N)CS | 189
COC(=O)CC(N)C[S]: COC(=O)CC(N)C[S-] | 227
O=C([CH]C1CCC1)NO: O=C([CH-]C1CCC1)NO | 189
O=C(CC1CCC1)[N]O: O=C(CC1CCC1)[N-]O | 235
[O]NC(=O)CC1CCC1: O=C(CC1CCC1)N[O-] | 161